Reaction energies, computed (gas phase, 298.15 K, ±0.6 kcal/mol)

reaction,type,reaction enthalpy (kcal/mol),ΔG (kcal/mol)
FC(F)(F)OC1COO1 + chlorine (ClCl) = FC(F)(F)OC1(Cl)COO1 + hydrogen chloride (Cl),chlorination of a saturated carbon,-25.9,-24.7
FC(F)(F)OC1COO1 + chlorine (ClCl) = FC(F)(F)OC1OOC1Cl + hydrogen chloride (Cl),chlorination of a saturated carbon,-29.5,-28.8
FC(F)C1COO1 + chlorine (ClCl) = FC(F)C1OOC1Cl + hydrogen chloride (Cl),chlorination of a saturated carbon,-30.2,-29.8
FC(F)C1COO1 + chlorine (ClCl) = FC(F)(Cl)C1COO1 + hydrogen chloride (Cl),chlorination of a saturated carbon,-28.9,-28.1
N#CCC1COO1 + chlorine (ClCl) = N#CCC1OOC1Cl + hydrogen chloride (Cl),chlorination of a saturated carbon,-30.8,-30.2
N#CCC1COO1 + chlorine (ClCl) = N#CCC1(Cl)COO1 + hydrogen chloride (Cl),chlorination of a saturated carbon,-30.4,-29.8
O=C(O)C1COO1 + chlorine (ClCl) = O=C(O)C1(Cl)COO1 + hydrogen chloride (Cl),chlorination of a saturated carbon,-28.6,-28.3
O=C(O)C1COO1 = C1COO1 + carbon dioxide (O=C=O),loss of carbon dioxide,-7.2,-17.5
O=CC1COO1 + methylamine (CN) = CN=CC1COO1 + water (O),imine formation with methylamine,-6.7,-5.5
O=CC1COO1 + chlorine (ClCl) = O=CC1OOC1Cl + hydrogen chloride (Cl),chlorination of a saturated carbon,-30.7,-30.2
OB(O)C1COO1 + chlorine (ClCl) = OB(O)C1OOC1Cl + hydrogen chloride (Cl),chlorination of a saturated carbon,-32.5,-31.9
OB(O)C1COO1 + chlorine (ClCl) = OB(O)C1(Cl)COO1 + hydrogen chloride (Cl),chlorination of a saturated carbon,-27.6,-27.1